Computed positions (Å), molecules relaxed and distorted. Atoms in the order of the SMILES, hydrogens last

## CS[C@H](Br)CC[N+](=O)[O-]

2.114 eV higher:
17
positions
C -2.511 1.641 0.709
S -1.512 0.473 1.546
C -0.562 -0.098 0.029
Br -1.542 -0.888 -1.314
C 0.608 -1.036 0.625
C 1.614 -1.380 -0.545
N 2.327 -0.083 -0.992
O 3.236 0.113 -0.215
O 1.933 0.416 -2.032
H -1.973 2.489 0.321
H -3.051 2.040 1.545
H -3.039 1.206 -0.144
H -0.181 0.805 -0.384
H 1.302 -0.449 1.383
H 0.133 -1.733 0.964
H 1.137 -1.794 -1.317
H 2.352 -2.090 -0.149

Relaxed:
17
positions
C -2.534 1.691 0.719
S -1.475 0.466 1.497
C -0.511 -0.043 0.086
Br -1.602 -0.959 -1.279
C 0.600 -0.969 0.554
C 1.604 -1.334 -0.527
N 2.342 -0.105 -0.942
O 3.269 0.255 -0.232
O 1.939 0.486 -1.934
H -1.943 2.500 0.297
H -3.178 2.084 1.501
H -3.144 1.225 -0.052
H -0.127 0.827 -0.443
H 1.128 -0.485 1.378
H 0.160 -1.891 0.935
H 1.124 -1.727 -1.417
H 2.352 -2.018 -0.139

## COC(=O)[C@H]1C(=O)OC[C@@H]1C1CCC1

Relaxed:
28
positions
C -2.367 2.264 2.056
O -1.994 1.071 1.354
C -1.285 1.283 0.243
O -0.918 2.366 -0.132
C -1.015 -0.006 -0.488
C -2.063 -0.219 -1.581
O -3.229 0.030 -1.532
O -1.467 -0.758 -2.666
C -0.066 -0.961 -2.420
C 0.295 -0.037 -1.261
C 1.523 -0.487 -0.498
C 1.565 -1.866 0.206
C 2.427 -1.210 1.308
C 1.872 0.159 0.862
H -1.480 2.811 2.364
H -2.934 1.928 2.917
H -2.975 2.895 1.415
H -1.111 -0.843 0.207
H 0.465 -0.733 -3.341
H 0.090 -2.010 -2.161
H 0.459 0.972 -1.647
H 2.392 -0.409 -1.156
H 1.982 -2.708 -0.343
H 0.587 -2.148 0.597
H 2.256 -1.518 2.336
H 3.488 -1.298 1.080
H 2.535 1.021 0.863
H 0.968 0.406 1.421

0.298 eV higher:
28
positions
C -2.367 2.264 2.056
O -1.994 1.071 1.354
C -1.285 1.283 0.243
O -0.918 2.366 -0.132
C -1.015 -0.006 -0.488
C -2.063 -0.219 -1.581
O -3.229 0.030 -1.532
O -1.467 -0.758 -2.666
C -0.066 -0.961 -2.420
C 0.295 -0.037 -1.261
C 1.436 -0.495 -0.433
C 1.565 -1.866 0.206
C 2.427 -1.210 1.308
C 1.872 0.159 0.862
H -1.480 2.811 2.364
H -2.934 1.928 2.917
H -2.975 2.895 1.415
H -1.111 -0.843 0.207
H 0.465 -0.733 -3.341
H 0.090 -2.010 -2.161
H 0.459 0.972 -1.647
H 2.392 -0.409 -1.156
H 1.982 -2.708 -0.343
H 0.587 -2.148 0.597
H 2.256 -1.518 2.336
H 3.488 -1.298 1.080
H 2.535 1.021 0.863
H 0.968 0.406 1.421

## O=C(CCCO)OC(=O)CC(F)F

Relaxed:
23
positions
O 0.935 -2.297 0.575
C 0.177 -1.594 -0.002
C 0.173 -1.244 -1.458
C 1.571 -1.259 -2.060
C 2.471 -0.189 -1.458
O 1.923 1.111 -1.606
O -0.952 -1.085 0.717
C -0.935 0.233 0.962
O -0.022 0.959 0.653
C -2.194 0.688 1.642
C -1.970 1.956 2.424
F -1.191 1.688 3.502
F -3.164 2.402 2.889
H -0.298 -0.274 -1.601
H -0.470 -1.985 -1.940
H 2.029 -2.238 -1.911
H 1.483 -1.088 -3.132
H 2.664 -0.407 -0.405
H 3.428 -0.190 -1.975
H 1.360 1.278 -0.846
H -2.572 -0.088 2.303
H -2.944 0.871 0.872
H -1.499 2.751 1.853

2.470 eV higher:
23
positions
O 0.965 -2.184 0.554
C 0.159 -1.644 0.025
C 0.194 -1.198 -1.432
C 1.493 -1.299 -2.116
C 2.381 -0.202 -1.493
O 1.948 1.095 -1.553
O -1.011 -0.966 0.778
C -0.851 0.244 0.932
O -0.025 1.018 0.648
C -2.254 0.702 1.596
C -1.893 1.916 2.375
F -1.243 1.751 3.476
F -3.187 2.286 2.888
H -0.279 -0.202 -1.588
H -0.487 -1.924 -1.986
H 1.996 -2.219 -1.946
H 1.442 -1.099 -3.122
H 2.645 -0.332 -0.397
H 3.421 -0.187 -2.000
H 1.440 1.237 -0.815
H -2.588 -0.032 2.326
H -2.978 0.873 0.928
H -1.485 2.801 1.861

## C/N=N/CCO

0.458 eV higher:
14
positions
C 0.443 -0.008 2.331
N 0.179 -0.089 0.900
N 0.294 0.970 0.274
C -0.032 0.926 -1.120
C -0.154 -0.485 -1.755
O -1.262 -1.275 -1.308
H 0.685 0.991 2.617
H -0.401 -0.432 2.900
H 1.290 -0.769 2.617
H -1.022 1.383 -1.206
H 0.652 1.492 -1.574
H -0.280 -0.374 -2.806
H 0.803 -1.045 -1.566
H -1.131 -1.342 -0.376

Relaxed:
14
positions
C 0.448 -0.042 2.333
N 0.154 -0.133 0.906
N 0.216 0.965 0.335
C -0.072 0.898 -1.106
C -0.144 -0.482 -1.723
O -1.265 -1.224 -1.286
H 0.696 0.977 2.621
H -0.424 -0.397 2.880
H 1.273 -0.718 2.549
H -1.016 1.429 -1.245
H 0.704 1.495 -1.589
H -0.243 -0.374 -2.802
H 0.786 -1.023 -1.524
H -1.116 -1.372 -0.348